**Bond dissociation enthalpies (computed, gas phase, 298.15 K, machine-learned potential, ±2 kJ/mol)**

CSC1=CC(=O)OC1=O:

bond: radicals formed | bond dissociation enthalpy (kJ/mol)
C-H: CSC1=[C]C(=O)OC1=O + [H] (hydrogen atom) | 501
C-H: [CH2]SC1=CC(=O)OC1=O + [H] (hydrogen atom) | 400
C-S: C[S] + O=C1[C]=CC(=O)O1 | 397
C-S: [CH3] (methyl radical) + O=C1C=C([S])C(=O)O1 | 310

CC#CCC(=N)c1ccccc1:

C-C: [CH3] (methyl radical) + [C]#CCC(=N)c1ccccc1 | 528
C-C: [C]#CC + [CH2]C(=N)c1ccccc1 | 487
C-H: CC#CCC(=N)c1cc[c]cc1 + [H] (hydrogen atom) | 472
C-H: CC#CCC(=N)c1c[c]ccc1 + [H] (hydrogen atom) | 471
C-H: CC#CCC(=N)c1[c]cccc1 + [H] (hydrogen atom) | 465
C-C: CC#CC[C]=N + [c]1ccccc1 (phenyl radical) | 441
N-H: CC#CCC(=[N])c1ccccc1 + [H] (hydrogen atom) | 391
C-H: [CH2]C#CCC(=N)c1ccccc1 + [H] (hydrogen atom) | 382
C-H: CC#C[CH]C(=N)c1ccccc1 + [H] (hydrogen atom) | 347
C-C: [CH2]C#CC + N=[C]c1ccccc1 | 324

CCc1ncccc1C(F)(F)F:

C-F: CCc1ncccc1[C](F)F + [F] (fluorine atom) | 504
C-H: CCc1nc[c]cc1C(F)(F)F + [H] (hydrogen atom) | 477
C-H: CCc1ncc[c]c1C(F)(F)F + [H] (hydrogen atom) | 474
C-C: CCc1[c]cccn1 + F[C](F)F | 455
C-H: CCc1n[c]ccc1C(F)(F)F + [H] (hydrogen atom) | 449
C-H: [CH2]Cc1ncccc1C(F)(F)F + [H] (hydrogen atom) | 428
C-C: [CH2]C (ethyl radical) + FC(F)(F)c1[c]nccc1 | 415
C-H: C[CH]c1ncccc1C(F)(F)F + [H] (hydrogen atom) | 368
C-C: [CH3] (methyl radical) + [CH2]c1ncccc1C(F)(F)F | 332

CSc1cccc(OCCN)c1:

C-H: CSc1cc[c]c(OCCN)c1 + [H] (hydrogen atom) | 473
C-H: CSc1[c]ccc(OCCN)c1 + [H] (hydrogen atom) | 469
C-H: CSc1c[c]cc(OCCN)c1 + [H] (hydrogen atom) | 466
C-H: CSc1[c]c(OCCN)ccc1 + [H] (hydrogen atom) | 466
C-O: CSc1c[c]ccc1 + NCC[O] | 423
N-H: CSc1cccc(OCC[NH])c1 + [H] (hydrogen atom) | 417
C-H: CSc1cccc(O[CH]CN)c1 + [H] (hydrogen atom) | 400
C-H: [CH2]Sc1cccc(OCCN)c1 + [H] (hydrogen atom) | 388
C-H: CSc1cccc(OC[CH]N)c1 + [H] (hydrogen atom) | 381
C-N: [CH2]COc1cccc(SC)c1 + [NH2] (amino radical) | 360
C-S: C[S] + NCCOc1c[c]ccc1 | 357
C-C: [CH2]Oc1cccc(SC)c1 + [CH2]N | 338
C-O: CSc1cccc([O])c1 + [CH2]CN | 279
C-S: [CH3] (methyl radical) + NCCOc1cccc([S])c1 | 276

CC(=O)OCC(=O)CC1CC1:

C-H: CC(=O)OCC(=O)CC1[CH]C1 + [H] (hydrogen atom) | 455
C-H: CC(=O)OCC(=O)C[C]1CC1 + [H] (hydrogen atom) | 442
C-O: C[C]=O (acetyl radical) + [O]CC(=O)CC1CC1 | 414
C-H: [CH2]C(=O)OCC(=O)CC1CC1 + [H] (hydrogen atom) | 413
C-C: [CH3] (methyl radical) + O=[C]OCC(=O)CC1CC1 | 403
C-C: [CH2]C(=O)COC(C)=O + [CH]1CC1 | 389
C-H: CC(=O)O[CH]C(=O)CC1CC1 + [H] (hydrogen atom) | 381
C-H: CC(=O)OCC(=O)[CH]C1CC1 + [H] (hydrogen atom) | 369
C-O: CC([O])=O + [CH2]C(=O)CC1CC1 | 342
C-C: [CH2]OC(C)=O + O=[C]CC1CC1 | 342
C-C: CC(=O)OC[C]=O + [CH2]C1CC1 | 342

COC(=O)CC=CCC(=O)OC:

C-H: COC(=O)C[C]=CCC(=O)OC + [H] (hydrogen atom) | 459
C-O: C[O] (methoxy radical) + COC(=O)CC=CC[C]=O | 419
C-H: [CH2]OC(=O)CC=CCC(=O)OC + [H] (hydrogen atom) | 416
C-C: [CH2]C(=O)OC + [CH]=CCC(=O)OC | 407
C-O: [CH3] (methyl radical) + COC(=O)CC=CCC([O])=O | 367
C-H: COC(=O)[CH]C=CCC(=O)OC + [H] (hydrogen atom) | 340
C-C: CO[C]=O + [CH2]C=CCC(=O)OC | 330

C(=CC1CCC1)OCc1ccco1:

C-H: [c]1ccoc1COC=CC1CCC1 + [H] (hydrogen atom) | 504
C-H: [c]1ccc(COC=CC2CCC2)o1 + [H] (hydrogen atom) | 502
C-H: [c]1coc(COC=CC2CCC2)c1 + [H] (hydrogen atom) | 501
C-H: [C](=COCc1ccco1)C1CCC1 + [H] (hydrogen atom) | 457
C-C: [CH2]OC=CC1CCC1 + [c]1ccco1 | 453
C-H: [C](=CC1CCC1)OCc1ccco1 + [H] (hydrogen atom) | 448
C-C: [CH]=COCc1ccco1 + [CH]1CCC1 | 431
C-H: [CH]1CC(C=COCc2ccco2)C1 + [H] (hydrogen atom) | 420
C-O: [CH]=CC1CCC1 + [O]Cc1ccco1 | 419
C-H: [CH]1CCC1C=COCc1ccco1 + [H] (hydrogen atom) | 419
C-H: C(=C[C]1CCC1)OCc1ccco1 + [H] (hydrogen atom) | 355
C-H: [CH](OC=CC1CCC1)c1ccco1 + [H] (hydrogen atom) | 352
C-O: [O]C=CC1CCC1 + [CH2]c1ccco1 | 185

CC(C)CC#CCF:

C-C: [CH2]C(C)C + [C]#CCF | 530
C-C: [C]#CCC(C)C + [CH2]F | 515
C-H: [CH2]C(C)CC#CCF + [H] (hydrogen atom) | 427
C-F: [CH2]C#CCC(C)C + [F] (fluorine atom) | 410
C-H: C[C](C)CC#CCF + [H] (hydrogen atom) | 410
C-C: [CH3] (methyl radical) + C[CH]CC#CCF | 377
C-H: CC(C)[CH]C#CCF + [H] (hydrogen atom) | 374
C-H: CC(C)CC#C[CH]F + [H] (hydrogen atom) | 371
C-C: C[CH]C (isopropyl radical) + [CH2]C#CCF | 325